# Deprotonation enthalpies of CC(=O)OCC(=O)C=CCN (computed, isolated molecules, 298.15 K, from a machine-learned potential, ±2 kJ/mol)

ion formed,atom,deprotonation enthalpy (kJ/mol)
[CH2-]C(=O)OCC(=O)C=CCN,C,1506.2